Isomers of C9H10N4O2 (calculated, isolated molecules, 298.15 K, from a machine-learned potential, ±3 kJ/mol)

isomer: ΔH relative to the lowest isomer listed (kJ/mol)
CC(C)c1cc(C(=O)O)c2nn[nH]c2n1: 0.0
CC(=O)N[C@H](O)c1nncc2[nH]ccc12: 15.2
COC(=O)N(C)c1ccc2n[nH]nc2c1: 58.5
N#Cc1nc(NC(=O)C2CCCC2)no1: 125.5
COC(=O)C(C)(C)c1ncnnc1C#N: 129.4
CO[C@H]1OCCc2c(N)nnc(C#N)c21: 143.7
COc1c(CO)cc(N)c2nncnc12: 146.1
CC(C)c1nc(O/C=N\O)cnc1C#N: 211.8
CN(C)c1nc2ccc([N+](=O)[O-])cc2[nH]1: 221.3
N#CC(N)(N)Cc1ccc([N+](=O)[O-])cc1: 264.8
CN(C)c1n[nH]c2c([N+](=O)[O-])cccc12: 301.1
NCc1cnncc1OCc1cnoc1: 313.2